# Proton affinities of CC(=O)CC1CN1 (calculated, isolated molecules, 298.15 K, from a machine-learned potential, ±0.4 kcal/mol)

ion formed	atom	proton affinity (kcal/mol)
CC(=O)CC1C[NH2+]1	N	227.4